Conformers, computed (isolated molecules, atoms numbered as in the SMILES, hydrogens last, ±0.1 kcal/mol)

CO[C@@H]1CN[C@H](O)c2c(NC(C)=O)cccc21:

conformer: shape, ΔE (kcal/mol)
1: C1-O2-C3-C4 -78°; N5-C6-O7-H26 -78°; C8-C9-N10-C11 158°; C9-N10-C11-C12 179°; hydrogen bond N10-H···O7 2.07 Å, 0.00
2: C1-O2-C3-C4 -78°; N5-C6-O7-H26 40°; C8-C9-N10-C11 155°; C9-N10-C11-C12 -179°; hydrogen bond N10-H···O7 2.01 Å, 0.82
3: C1-O2-C3-C4 60°; N5-C6-O7-H26 41°; C8-C9-N10-C11 161°; C9-N10-C11-C12 174°; hydrogen bond N10-H···O7 2.01 Å, 0.94
4: C1-O2-C3-C4 -172°; N5-C6-O7-H26 -46°; C8-C9-N10-C11 159°; C9-N10-C11-C12 180°; hydrogen bond N10-H···O7 1.95 Å, 1.26
5: C1-O2-C3-C4 -81°; N5-C6-O7-H26 47°; C8-C9-N10-C11 160°; C9-N10-C11-C12 -180°; hydrogen bond N10-H···O7 1.90 Å, 1.37

CO[C@@H]1CN[C@@H](Oc2cc(C(C)(C)C)cnn2)C1:

1: C1-O2-C3-C4 -173°; N5-C6-O7-C8 -68°; C6-O7-C8-C9 180°; C9-C10-C11-C12 -177°, 0.00
2: C1-O2-C3-C4 -174°; N5-C6-O7-C8 -167°; C6-O7-C8-C9 178°; C9-C10-C11-C12 0°, 0.83
3: C1-O2-C3-C4 -174°; N5-C6-O7-C8 -167°; C6-O7-C8-C9 177°; C9-C10-C11-C12 -2°, 0.83
4: C1-O2-C3-C4 -78°; N5-C6-O7-C8 -168°; C6-O7-C8-C9 178°; C9-C10-C11-C12 -1°, 0.96

CO[C@@H]1CN[C@H](Oc2cc(C(C)(C)C)cnn2)C1:

1: C1-O2-C3-C4 -69°; N5-C6-O7-C8 70°; C6-O7-C8-C9 178°; C9-C10-C11-C12 179°, 0.00
2: C1-O2-C3-C4 -169°; N5-C6-O7-C8 169°; C6-O7-C8-C9 -178°; C9-C10-C11-C12 62°, 1.23
3: C1-O2-C3-C4 -71°; N5-C6-O7-C8 72°; C6-O7-C8-C9 179°; C9-C10-C11-C12 0°, 1.41
4: C1-O2-C3-C4 69°; N5-C6-O7-C8 171°; C6-O7-C8-C9 178°; C9-C10-C11-C12 178°, 3.09
5: C1-O2-C3-C4 -176°; N5-C6-O7-C8 169°; C6-O7-C8-C9 -179°; C9-C10-C11-C12 -2°, 3.11

CO[C@@H]1CN[C@@H](S(C)(=O)=O)[C@H]1OC(F)(F)F:

1: C1-O2-C3-C4 -81°; N5-C6-S7-C8 -167°; C6-C11-O12-C13 -169°; C11-O12-C13-F14 -71°, 0.00
2: C1-O2-C3-C4 -167°; N5-C6-S7-C8 48°; C6-C11-O12-C13 -150°; C11-O12-C13-F14 61°, 0.36
3: C1-O2-C3-C4 -165°; N5-C6-S7-C8 -75°; C6-C11-O12-C13 -150°; C11-O12-C13-F14 -57°, 1.56
4: C1-O2-C3-C4 64°; N5-C6-S7-C8 -170°; C6-C11-O12-C13 -97°; C11-O12-C13-F14 58°, 1.90
5: C1-O2-C3-C4 -170°; N5-C6-S7-C8 -53°; C6-C11-O12-C13 -91°; C11-O12-C13-F14 172°, 1.94